Acidities (calculated, isolated molecules, 298.15 K, machine-learned potential, ±2 kJ/mol):

CN(C)CC=CCC(N)=O

| ion formed | atom | deprotonation enthalpy (kJ/mol) |
| --- | --- | --- |
| CN(C)CC=CCC([NH-])=O | N | 1506.4 |
| CN(C)CC=C[CH-]C(N)=O | C | 1506.9 |

NC(=O)c1ccc(C(=O)O)cc1

| ion formed | atom | deprotonation enthalpy (kJ/mol) |
| --- | --- | --- |
| NC(=O)c1ccc(C(=O)[O-])cc1 | O | 1401.8 |
| [NH-]C(=O)c1ccc(C(=O)O)cc1 | N | 1455.4 |

CC(C)(C1NCCC1C(N)=O)C(F)(F)F

| ion formed | atom | deprotonation enthalpy (kJ/mol) |
| --- | --- | --- |
| CC(C)(C1NCCC1C([NH-])=O)C(F)(F)F | N | 1473.2 |
| CC(C)(C1NCC[C-]1C(N)=O)C(F)(F)F | C | 1523.4 |
| CC(C)(C1[N-]CCC1C(N)=O)C(F)(F)F | N | 1539.5 |

CCCC#CCCO

| ion formed | atom | deprotonation enthalpy (kJ/mol) |
| --- | --- | --- |
| CCCC#CCC[O-] | O | 1561.5 |

C=CCC(=O)C=CCOC(C)=O

| ion formed | atom | deprotonation enthalpy (kJ/mol) |
| --- | --- | --- |
| C=C[CH-]C(=O)C=CCOC(C)=O | C | 1443.6 |
| C=CCC(=O)C=CCOC([CH2-])=O | C | 1519.3 |

CCCC(N)Cc1ccccc1

| ion formed | atom | deprotonation enthalpy (kJ/mol) |
| --- | --- | --- |
| CCCC([NH-])Cc1ccccc1 | N | 1625.7 |